Computed bond strengths of CC(=O)ONC[Si](C)(C)C (gas phase, 298.15 K, from a machine-learned potential, ±0.5 kcal/mol):

bond	radicals formed	bond dissociation enthalpy (kcal/mol)
C-H	[CH2][Si](C)(C)CNOC(C)=O + hydrogen atom, [H]	101.3
C-H	[CH2]C(=O)ONC[Si](C)(C)C + hydrogen atom, [H]	98.6
C-C	methyl radical, [CH3] + C[Si](C)(C)CNO[C]=O	93.4
C-Si	CC(=O)ONC[Si](C)C + methyl radical, [CH3]	93.1
C-H	CC(=O)ON[CH][Si](C)(C)C + hydrogen atom, [H]	91.0
C-Si	[CH2]NOC(C)=O + C[Si](C)C	85.7
N-H	CC(=O)O[N]C[Si](C)(C)C + hydrogen atom, [H]	85.1
C-N	CC(=O)O[NH] + [CH2][Si](C)(C)C	71.7
C-O	acetyl radical, C[C]=O + C[Si](C)(C)CN[O]	68.5
N-O	CC([O])=O + C[Si](C)(C)C[NH]	54.1